# Calculated enthalpies of homolysis of CC(=O)Oc1cocc1F (gas phase, 298.15 K, ±0.5 kcal/mol)

{"bond": "C-F", "radicals_formed": "CC(=O)Oc1[c]coc1 + [F]", "enthalpy_of_homolysis_kcal_per_mol": 126.4}
{"bond": "C-H", "radicals_formed": "CC(=O)Oc1co[c]c1F + [H]", "enthalpy_of_homolysis_kcal_per_mol": 121.7}
{"bond": "C-H", "radicals_formed": "CC(=O)Oc1[c]occ1F + [H]", "enthalpy_of_homolysis_kcal_per_mol": 121.1}
{"bond": "C-O", "radicals_formed": "CC([O])=O + Fc1[c]coc1", "enthalpy_of_homolysis_kcal_per_mol": 104.1}
{"bond": "C-H", "radicals_formed": "[CH2]C(=O)Oc1cocc1F + [H]", "enthalpy_of_homolysis_kcal_per_mol": 98.2}
{"bond": "C-C", "radicals_formed": "[CH3] + O=[C]Oc1cocc1F", "enthalpy_of_homolysis_kcal_per_mol": 96.7}
{"bond": "C-O", "radicals_formed": "C[C]=O + [O]c1cocc1F", "enthalpy_of_homolysis_kcal_per_mol": 73.1}